Conformers of C=C[C@@H](O)Cc1cccc2ccncc12, calculated (isolated molecules, atoms numbered as in the SMILES, hydrogens last, machine-learned potential, ±0.1 kcal/mol)

conformer  shape                                                                    relative energy (kcal/mol)
1          C1-C2-C3-O4 123°; C2-C3-O4-H20 -54°; C2-C3-C5-C6 67°; C3-C5-C6-C7 -103°  0.00
2          C1-C2-C3-O4 128°; C2-C3-O4-H20 173°; C2-C3-C5-C6 -180°; C3-C5-C6-C7 98°  0.13
3          C1-C2-C3-O4 -10°; C2-C3-O4-H20 -65°; C2-C3-C5-C6 171°; C3-C5-C6-C7 99°   0.64
4          C1-C2-C3-O4 125°; C2-C3-O4-H20 -51°; C2-C3-C5-C6 68°; C3-C5-C6-C7 84°    0.64
5          C1-C2-C3-O4 -9°; C2-C3-O4-H20 -54°; C2-C3-C5-C6 63°; C3-C5-C6-C7 85°     0.93